Vibrations (computed, isolated molecules, harmonic)

**O=C1OC[C@@H]([C@H]2CO2)[C@H]1Br, C6H7BrO3**

Harmonic vibrations (cm^-1): 56, 74, 131, 156, 169, 218, 304, 394, 425, 519, 575, 688, 692, 766, 848, 878, 886, 930, 980, 1043, 1070, 1087, 1124, 1162, 1173, 1179, 1199, 1207, 1245, 1273, 1288, 1302, 1330, 1404, 1470, 1525, 1536, 1857, 3041, 3068, 3113, 3156, 3160, 3171, 3212
Zero-point energy: 80.2 kcal/mol
Entropy at 298.15 K (vibrations below 60 cm^-1 counted as 60): 409.0 J/(mol K)
Rotational constants (GHz): 1.263, 0.775, 0.550

**O=C1OC[C@@H]([C@@H]2CO2)[C@@H]1[C@H]1CO1, C8H10O4**

Harmonic vibrations (cm^-1): 63, 73, 88, 146, 178, 197, 233, 294, 370, 394, 442, 532, 576, 689, 730, 769, 792, 816, 874, 890, 918, 925, 940, 984, 1042, 1057, 1070, 1095, 1104, 1114, 1139, 1171, 1173, 1180, 1186, 1207, 1235, 1261, 1271, 1283, 1307, 1352, 1390, 1407, 1434, 1446, 1531, 1537, 1543, 1838, 3073, 3077, 3092, 3119, 3122, 3123, 3129, 3154, 3217, 3230
Zero-point energy: 111.0 kcal/mol
Entropy at 298.15 K (vibrations below 60 cm^-1 counted as 60): 423.9 J/(mol K)
Rotational constants (GHz): 1.882, 0.691, 0.620

**O=C1OC[C@@H]([C@H]2CO2)[C@H]1[C@@H]1CO1, C8H10O4**

Harmonic vibrations (cm^-1): 60, 66, 76, 146, 169, 193, 216, 294, 349, 414, 432, 476, 547, 680, 703, 734, 792, 843, 873, 892, 897, 924, 955, 991, 1045, 1068, 1090, 1100, 1111, 1132, 1162, 1173, 1180, 1189, 1197, 1211, 1248, 1266, 1285, 1294, 1304, 1339, 1354, 1413, 1438, 1473, 1525, 1536, 1538, 1838, 3064, 3076, 3092, 3112, 3125, 3132, 3136, 3154, 3208, 3234
Zero-point energy: 110.9 kcal/mol
Entropy at 298.15 K (vibrations below 60 cm^-1 counted as 60): 429.1 J/(mol K)
Rotational constants (GHz): 1.560, 0.744, 0.599

**O=C1OC[C@@H]([C@@H]2CO2)[C@H]1CF, C7H9FO3**

Harmonic vibrations (cm^-1): 63, 86, 101, 173, 176, 211, 283, 326, 354, 460, 502, 588, 606, 720, 767, 788, 860, 879, 920, 939, 991, 1024, 1047, 1064, 1102, 1115, 1137, 1166, 1177, 1190, 1203, 1239, 1251, 1267, 1293, 1324, 1352, 1391, 1400, 1432, 1448, 1527, 1536, 1542, 1841, 3047, 3074, 3078, 3096, 3118, 3140, 3144, 3151, 3214
Zero-point energy: 100.0 kcal/mol
Entropy at 298.15 K (vibrations below 60 cm^-1 counted as 60): 410.4 J/(mol K)
Rotational constants (GHz): 1.312, 1.106, 0.754

**O=C1OC[C@@H]([C@H]2CO2)[C@H]1CF, C7H9FO3**

Harmonic vibrations (cm^-1): 66, 70, 114, 139, 164, 204, 261, 297, 364, 433, 497, 547, 678, 687, 769, 822, 855, 866, 903, 951, 996, 1035, 1058, 1070, 1096, 1106, 1146, 1163, 1185, 1202, 1212, 1242, 1257, 1284, 1293, 1326, 1336, 1350, 1407, 1426, 1471, 1517, 1530, 1535, 1847, 3064, 3068, 3075, 3093, 3111, 3130, 3146, 3152, 3208
Zero-point energy: 99.8 kcal/mol
Entropy at 298.15 K (vibrations below 60 cm^-1 counted as 60): 414.7 J/(mol K)
Rotational constants (GHz): 1.945, 0.807, 0.694

**O=C1OC[C@@H]([C@@H]2CO2)[C@H]1F, C6H7FO3**

Harmonic vibrations (cm^-1): 73, 89, 164, 192, 272, 282, 349, 465, 506, 551, 621, 726, 768, 786, 876, 885, 921, 968, 1007, 1040, 1093, 1110, 1127, 1157, 1174, 1186, 1207, 1242, 1269, 1303, 1318, 1373, 1392, 1410, 1450, 1536, 1545, 1875, 3064, 3078, 3096, 3124, 3150, 3161, 3221
Zero-point energy: 81.8 kcal/mol
Entropy at 298.15 K (vibrations below 60 cm^-1 counted as 60): 381.6 J/(mol K)
Rotational constants (GHz): 2.107, 1.179, 1.014